Computed reaction energies (isolated molecules, 298.15 K, ±0.6 kcal/mol)

reaction: type | ΔH (kcal/mol) | Gibbs energy of reaction (kcal/mol)
- C#CCC(=O)OCF + ClCl ⇌ C#CC(Cl)C(=O)OCF + Cl: chlorination of a saturated carbon | -21.5 | -21.0
- C#CCC(=O)OCF + O ⇌ C#CCC(=O)O + OCF: hydrolysis of the C(=O)-O bond | -0.2 | -1.5
- C#CCC(=O)OCF + [H][H] ⇌ C=CCC(=O)OCF: hydrogenation of the C#C bond to C=C | -42.6 | -33.8
- C#CCC(=O)OCF + ClCl ⇌ C#CCC(=O)OC(F)Cl + Cl: chlorination of a saturated carbon | -28.3 | -27.8
- C#CCC(=O)OCF + C ⇌ C#CCC + O=COCF: exchange of groups with methane | 6.8 | 5.0
- C#CCC(=O)OCF + C ⇌ C#CC + CC(=O)OCF: exchange of groups with methane | -1.8 | -3.3